Electron affinities of radicals (computed, isolated molecules, 298.15 K, machine-learned potential, ±2 kJ/mol)

| radical | anion | electron affinity (kJ/mol) |
| --- | --- | --- |
| CC[C]1CC(OC(C)=O)CCC1=O | CC[C-]1CC(OC(C)=O)CCC1=O | 165 |
| [CH2]C(=O)OC1CCC(=O)C(CC)C1 | [CH2-]C(=O)OC1CCC(=O)C(CC)C1 | 202 |
| CSc1cccc2c1[N]C=C2 | CSc1cccc2cc[n-]c12 | 251 |
| [O]CC=CC(=O)Br | O=C(Br)C=CC[O-] | 269 |
| CCOC(=O)[CH]C(=O)O | CCOC(=O)[CH-]C(=O)O | 297 |
| [C]#Cc1cnccc1Br | [C-]#Cc1cnccc1Br | 348 |
| CCOC(=O)CC([O])=O | CCOC(=O)CC(=O)[O-] | 367 |